**Calculated geometry and vibrations (gas phase, Å, at the energy minimum)**

C=C(/C=C\Cc1ccccc1)SC, C12H14S:

27
C=C(/C=C\Cc1ccccc1)SC
H 1.7348 0.6638 1.6105
C -2.9898 1.1582 2.2164
C -1.9102 1.8308 2.7757
C 1.2601 0.9422 -0.4495
S 1.4993 -1.9172 -3.1164
H -3.9959 1.3774 2.5443
C -1.4734 -0.0834 0.8150
H -0.7224 -1.9179 -3.9060
H 1.7690 0.9453 -2.4725
C 1.0135 0.2898 0.8799
C -0.2654 -1.5607 -2.9865
H 0.2237 2.0663 2.7967
H -0.7037 -2.0848 -2.1403
H -1.3027 -0.8275 0.0467
H -3.6025 -0.3327 0.7973
H -0.4378 -0.4916 -2.8922
H 0.9984 1.9933 -0.5071
C -0.3820 0.5846 1.3717
C -2.7676 0.1970 1.2344
H -2.0741 2.5765 3.5409
H 3.2512 -2.7028 -1.0330
C 2.1168 -1.0529 -1.7024
C 2.9972 -1.6615 -0.8973
H 3.4969 -1.1049 -0.1164
C -0.6150 1.5434 2.3545
H 1.1660 -0.7861 0.7999
C 1.7155 0.3555 -1.5642

Frequencies (harmonic, cm-1): 8, 27, 46, 76, 96, 147, 152, 192, 259, 283, 331, 364, 395, 410, 484, 506, 564, 615, 629, 698, 711, 730, 760, 771, 783, 853, 858, 915, 919, 934, 941, 977, 986, 991, 1002, 1005, 1019, 1050, 1058, 1101, 1171, 1181, 1197, 1198, 1230, 1261, 1320, 1334, 1354, 1362, 1415, 1444, 1473, 1484, 1489, 1491, 1532, 1633, 1644, 1653, 1683, 3037, 3047, 3097, 3138, 3142, 3147, 3150, 3162, 3168, 3170, 3185, 3195, 3207, 3244
Zero-point energy: 140.5 kcal/mol
Entropy at 298.15 K (vibrations below 60 cm^-1 counted as 60): 485.2 J/(mol K)
Rotational constants (GHz): 1.490, 0.334, 0.293

[SiH3]c1ccc(Cl)o1, C4H5ClOSi:

12
[SiH3]c1ccc(Cl)o1
H 1.4689 2.5498 -0.2402
C 0.0808 0.2930 0.1009
C 0.4574 -0.4149 -1.0018
C -0.9540 -1.6358 0.1776
H 1.1402 -0.0734 -1.7604
H -0.6824 2.8262 0.8250
C -0.2152 -1.6751 -0.9576
H 1.1467 1.8872 2.0615
O -0.8035 -0.4728 0.8394
H -0.1628 -2.4901 -1.6551
Si 0.5196 1.9791 0.7313
Cl -1.9956 -2.7732 0.8794

Frequencies (harmonic, cm-1): 102, 127, 141, 247, 332, 410, 535, 590, 631, 663, 716, 801, 870, 927, 951, 952, 959, 975, 1029, 1149, 1182, 1226, 1358, 1508, 1603, 2265, 2267, 2274, 3257, 3282
Zero-point energy: 47.6 kcal/mol
Entropy at 298.15 K (vibrations below 60 cm^-1 counted as 60): 358.9 J/(mol K)
Rotational constants (GHz): 5.026, 0.950, 0.806

O=CN1C[C@H](C2CC2)CC1=O, C8H11NO2:

22
O=CN1C[C@H](C2CC2)CC1=O
H -0.2163 0.2660 1.3045
H -2.4306 -0.7648 1.7427
H -0.9910 -3.3468 0.8053
C -1.0530 -1.2451 0.0748
H 1.2420 -0.7345 -1.1621
C -0.7925 1.2237 -0.5235
H 2.8981 2.7544 -1.0205
H -3.0918 -1.9848 0.5648
C 0.4248 2.0919 -0.7547
H -1.1566 -1.5822 -0.9496
N 1.5386 1.2654 -0.5918
H 1.8788 -0.5116 0.4690
H -1.1752 0.9255 -1.5034
C 2.8349 1.6887 -0.7815
C -0.9652 -2.3166 1.1239
O 0.4675 3.2629 -1.0375
O 3.7852 0.9487 -0.6837
C -2.2218 -1.5018 0.9810
H -0.3369 -2.1204 1.9806
C 1.1880 -0.1103 -0.2674
H -1.5728 1.7794 -0.0121
C -0.2542 0.0124 0.2412

Frequencies (harmonic, cm-1): 61, 73, 103, 149, 178, 211, 270, 304, 360, 374, 456, 529, 606, 646, 663, 785, 835, 842, 876, 904, 917, 951, 994, 1046, 1053, 1057, 1064, 1080, 1134, 1138, 1169, 1202, 1205, 1225, 1242, 1271, 1284, 1324, 1343, 1356, 1383, 1426, 1450, 1470, 1475, 1521, 1529, 1758, 1811, 3031, 3045, 3049, 3069, 3131, 3141, 3144, 3146, 3150, 3231, 3244
Zero-point energy: 115.1 kcal/mol
Entropy at 298.15 K (vibrations below 60 cm^-1 counted as 60): 419.6 J/(mol K)
Rotational constants (GHz): 2.100, 0.674, 0.527